Effects of one substituent, calculated (isolated molecules, 298.15 K, ±0.5 kcal/mol)

Bond dissociation enthalpy

substituent: molecule, product, bond dissociation enthalpy (kcal/mol)
aminomethyl: CC(=O)CC(N)C(=O)NCCN, CC(=O)C[C](N)C(=O)NCCN + [H], 82.6
H: CNC(=O)C(N)CC(C)=O, CNC(=O)[C](N)CC(C)=O + [H], 83.0
ethyl: CCCNC(=O)C(N)CC(C)=O, CCCNC(=O)[C](N)CC(C)=O + [H], 83.3
carboxy: CC(=O)CC(N)C(=O)NCC(=O)O, CC(=O)C[C](N)C(=O)NCC(=O)O + [H], 83.5
fluoromethyl: CC(=O)CC(N)C(=O)NCCF, CC(=O)C[C](N)C(=O)NCCF + [H], 84.3
methoxymethyl: COCCNC(=O)C(N)CC(C)=O, COCCNC(=O)[C](N)CC(C)=O + [H], 84.8
carbamoyl: CC(=O)CC(N)C(=O)NCC(N)=O, CC(=O)C[C](N)C(=O)NCC(N)=O + [H], 84.8
chloromethyl: CC(=O)CC(N)C(=O)NCCCl, CC(=O)C[C](N)C(=O)NCCCl + [H], 84.9

Proton affinity

substituent: molecule, product, proton affinity (kcal/mol)
methylsulfonyl: CS(=O)(=O)C(O)C(=O)OCCO, CS(=O)(=O)C([OH2+])C(=O)OCCO, 187.4
H: O=C(CO)OCCO, O=C(C[OH2+])OCCO, 192.2
ethynyl: C#CC(O)C(=O)OCCO, C#CC([OH2+])C(=O)OCCO, 193.2
mercapto: O=C(OCCO)C(O)S, O=C(OCCO)C([OH2+])S, 193.8
methoxy: COC(O)C(=O)OCCO, COC([OH2+])C(=O)OCCO, 194.0
formyl: O=CC(O)C(=O)OCCO, O=CC([OH2+])C(=O)OCCO, 194.4
methylthio: CSC(O)C(=O)OCCO, CSC([OH2+])C(=O)OCCO, 194.9
vinyl: C=CC(O)C(=O)OCCO, C=CC([OH2+])C(=O)OCCO, 195.4
methyl: CC(O)C(=O)OCCO, CC([OH2+])C(=O)OCCO, 195.7
carboxy: O=C(O)C(O)C(=O)OCCO, O=C(O)C([OH2+])C(=O)OCCO, 196.5
hydroxy: O=C(OCCO)C(O)O, O=C(OCCO)C(O)[OH2+], 196.9
ethyl: CCC(O)C(=O)OCCO, CCC([OH2+])C(=O)OCCO, 197.2
phenyl: O=C(OCCO)C(O)c1ccccc1, O=C(OCCO)C([OH2+])c1ccccc1, 198.1
isopropyl: CC(C)C(O)C(=O)OCCO, CC(C)C([OH2+])C(=O)OCCO, 198.1
tert-butyl: CC(C)(C)C(O)C(=O)OCCO, CC(C)(C)C([OH2+])C(=O)OCCO, 198.9
methoxycarbonyl: COC(=O)C(O)C(=O)OCCO, COC(=O)C([OH2+])C(=O)OCCO, 199.6
acetyl: CC(=O)C(O)C(=O)OCCO, CC(=O)C([OH2+])C(=O)OCCO, 199.9
cyclopropyl: O=C(OCCO)C(O)C1CC1, O=C(OCCO)C([OH2+])C1CC1, 199.9
carbamoyl: NC(=O)C(O)C(=O)OCCO, NC(=O)C([OH2+])C(=O)OCCO, 200.2
benzyl: O=C(OCCO)C(O)Cc1ccccc1, O=C(OCCO)C([OH2+])Cc1ccccc1, 201.1